Computed conformers (isolated molecules, atoms numbered as in the SMILES, hydrogens last, ±0.004 eV):

C=C(CO/C=C\S)C1CC1:

conformer	shape	ΔE (eV)
1	C1-C2-C3-O4 -122°; C2-C3-O4-C5 69°; C3-O4-C5-C6 -159°; C5-C6-S7-H17 2°; C1-C2-C8-C9 89°	0.000
2	C1-C2-C3-O4 -131°; C2-C3-O4-C5 64°; C3-O4-C5-C6 -156°; C5-C6-S7-H17 -3°; C1-C2-C8-C9 -95°	0.012
3	C1-C2-C3-O4 -3°; C2-C3-O4-C5 -79°; C3-O4-C5-C6 163°; C5-C6-S7-H17 1°; C1-C2-C8-C9 93°	0.022
4	C1-C2-C3-O4 -124°; C2-C3-O4-C5 -166°; C3-O4-C5-C6 -169°; C5-C6-S7-H17 3°; C1-C2-C8-C9 -93°	0.051
5	C1-C2-C3-O4 -120°; C2-C3-O4-C5 -171°; C3-O4-C5-C6 -167°; C5-C6-S7-H17 2°; C1-C2-C8-C9 -89°	0.051

O=CN(C(=O)O)c1ccco1:

conformer	shape	ΔE (eV)
1	O1-C2-N3-C4 -179°; C2-N3-C4-O5 -2°; N3-C4-O6-H13 -180°; C2-N3-C7-C8 84°	0.000
2	O1-C2-N3-C4 0°; C2-N3-C4-O5 -180°; N3-C4-O6-H13 0°; C2-N3-C7-C8 -180°; hydrogen bond O6-H···O1 1.62 Å	0.008
3	O1-C2-N3-C4 -178°; C2-N3-C4-O5 177°; N3-C4-O6-H13 180°; C2-N3-C7-C8 90°	0.049
4	O1-C2-N3-C4 -4°; C2-N3-C4-O5 177°; N3-C4-O6-H13 -180°; C2-N3-C7-C8 -77°	0.190
5	O1-C2-N3-C4 180°; C2-N3-C4-O5 0°; N3-C4-O6-H13 0°; C2-N3-C7-C8 0°	0.198

CC(C)CN(C)C(=O)CS:

conformer	shape	ΔE (eV)
1	C1-C2-C4-N5 -180°; C2-C4-N5-C6 101°; C4-N5-C7-O8 -173°; N5-C7-C9-S10 -90°; C7-C9-S10-H25 -53°	0.000
2	C1-C2-C4-N5 -60°; C2-C4-N5-C6 -64°; C4-N5-C7-O8 -170°; N5-C7-C9-S10 172°; C7-C9-S10-H25 8°	0.005
3	C1-C2-C4-N5 -179°; C2-C4-N5-C6 68°; C4-N5-C7-O8 -5°; N5-C7-C9-S10 -173°; C7-C9-S10-H25 -11°	0.006
4	C1-C2-C4-N5 -58°; C2-C4-N5-C6 -52°; C4-N5-C7-O8 -171°; N5-C7-C9-S10 -91°; C7-C9-S10-H25 -52°	0.008
5	C1-C2-C4-N5 -177°; C2-C4-N5-C6 -105°; C4-N5-C7-O8 -5°; N5-C7-C9-S10 -174°; C7-C9-S10-H25 -9°	0.021

C#CC[C@H](C)c1ccc2cc(/C=N/O)cc(C(F)F)c2c1Cl:

conformer	shape	ΔE (eV)
1	C2-C3-C4-C5 62°; C3-C4-C6-C7 94°; C10-C11-C12-N13 -179°; C12-N13-O14-H34 -180°; C15-C16-C17-F18 -3°	0.000
2	C2-C3-C4-C5 -61°; C3-C4-C6-C7 91°; C10-C11-C12-N13 -179°; C12-N13-O14-H34 180°; C15-C16-C17-F18 -2°	0.013
3	C2-C3-C4-C5 62°; C3-C4-C6-C7 97°; C10-C11-C12-N13 3°; C12-N13-O14-H34 -180°; C15-C16-C17-F18 -106°	0.036
4	C2-C3-C4-C5 -180°; C3-C4-C6-C7 49°; C10-C11-C12-N13 -180°; C12-N13-O14-H34 180°; C15-C16-C17-F18 -12°	0.041
5	C2-C3-C4-C5 45°; C3-C4-C6-C7 35°; C10-C11-C12-N13 1°; C12-N13-O14-H34 180°; C15-C16-C17-F18 6°	0.081

CO/C=N\C(=O)C[Si](C)(C)C:

conformer	shape	ΔE (eV)
1	C1-O2-C3-N4 1°; C3-N4-C5-O6 68°; N4-C5-C7-Si8 -88°; C5-C7-Si8-C9 64°	0.000
2	C1-O2-C3-N4 -2°; C3-N4-C5-O6 -67°; N4-C5-C7-Si8 77°; C5-C7-Si8-C9 -80°	0.002
3	C1-O2-C3-N4 -176°; C3-N4-C5-O6 92°; N4-C5-C7-Si8 -82°; C5-C7-Si8-C9 68°	0.049
4	C1-O2-C3-N4 177°; C3-N4-C5-O6 -87°; N4-C5-C7-Si8 89°; C5-C7-Si8-C9 -58°	0.051
5	C1-O2-C3-N4 175°; C3-N4-C5-O6 -74°; N4-C5-C7-Si8 -92°; C5-C7-Si8-C9 -45°	0.052

O[C@H]([C@H]1CC[C@H]2OCCC[C@@H]2N1)n1ncnn1:

conformer	shape	ΔE (eV)
1	H18-O1-C2-C3 -172°; O1-C2-C3-C4 64°; O1-C2-N13-N14 88°	0.000
2	H18-O1-C2-C3 27°; O1-C2-C3-C4 -174°; O1-C2-N13-N14 64°; hydrogen bond O1-H···N12 2.12 Å; hydrogen bond N12-H···N14 2.19 Å	0.009
3	H18-O1-C2-C3 28°; O1-C2-C3-C4 -174°; O1-C2-N13-N14 -120°; hydrogen bond O1-H···N12 2.11 Å; hydrogen bond N12-H···N17 2.20 Å	0.023